# Computed reaction enthalpies from bond strengths (isolated molecules, 298.15 K, bond dissociation enthalpies in kJ/mol, ±1.8 kJ/mol)

Oc1ccc(S)[nH]1 + [H][H] → Sc1ccc[nH]1 + O
Broken: C-O in Oc1ccc(S)[nH]1 483, H-H in [H][H] 435
Formed: C-H in Sc1ccc[nH]1 500, O-H in O 496
ΔH = 918 - 996 = -78 kJ/mol